**Calculated conformers (gas phase, atoms numbered as in the SMILES, hydrogens last, from a machine-learned potential, ±0.4 kJ/mol)**

**CC(C)c1cnc([C@@H](F)[C@@H]2CCCCS2)c(Cl)n1**

{"conformer": "1", "shape": "C1-C2-C4-C5 -117°; N6-C7-C8-F9 -58°; C7-C8-C10-C11 -171°; C8 on C10 axial", "relative_energy_kj_per_mol": 0.00}
{"conformer": "2", "shape": "C1-C2-C4-C5 86°; N6-C7-C8-F9 -63°; C7-C8-C10-C11 -172°; C8 on C10 axial", "relative_energy_kj_per_mol": 4.53}
{"conformer": "3", "shape": "C1-C2-C4-C5 115°; N6-C7-C8-F9 -29°; C7-C8-C10-C11 -58°; C8 on C10 axial", "relative_energy_kj_per_mol": 10.19}
{"conformer": "4", "shape": "C1-C2-C4-C5 68°; N6-C7-C8-F9 124°; C7-C8-C10-C11 -178°; C8 on C10 axial", "relative_energy_kj_per_mol": 11.45}
{"conformer": "5", "shape": "C1-C2-C4-C5 61°; N6-C7-C8-F9 -29°; C7-C8-C10-C11 -57°; C8 on C10 axial", "relative_energy_kj_per_mol": 14.95}

**CC(C)c1cnc([C@@H](F)[C@H]2CCCCS2)c(Cl)n1**

{"conformer": "1", "shape": "C1-C2-C4-C5 -120°; N6-C7-C8-F9 -68°; C7-C8-C10-C11 54°; C8 on C10 axial", "relative_energy_kj_per_mol": 0.00}
{"conformer": "2", "shape": "C1-C2-C4-C5 -120°; N6-C7-C8-F9 -24°; C7-C8-C10-C11 179°; C8 on C10 equatorial", "relative_energy_kj_per_mol": 1.94}
{"conformer": "3", "shape": "C1-C2-C4-C5 -109°; N6-C7-C8-F9 128°; C7-C8-C10-C11 60°; C8 on C10 equatorial", "relative_energy_kj_per_mol": 4.58}
{"conformer": "4", "shape": "C1-C2-C4-C5 -73°; N6-C7-C8-F9 -90°; C7-C8-C10-C11 65°; C8 on C10 equatorial", "relative_energy_kj_per_mol": 4.67}
{"conformer": "5", "shape": "C1-C2-C4-C5 120°; N6-C7-C8-F9 145°; C7-C8-C10-C11 -61°; C8 on C10 equatorial", "relative_energy_kj_per_mol": 6.38}

**CCN[C@@]12CCC[C@@H]1O[C@H](OC(F)(F)F)C2**

{"conformer": "1", "shape": "C1-C2-N3-C4 178°; C2-N3-C4-C5 76°; O9-C10-O11-C12 77°; C10-O11-C12-F13 174°", "relative_energy_kj_per_mol": 0.00}
{"conformer": "2", "shape": "C1-C2-N3-C4 -173°; C2-N3-C4-C5 64°; O9-C10-O11-C12 138°; C10-O11-C12-F13 177°", "relative_energy_kj_per_mol": 4.49}
{"conformer": "3", "shape": "C1-C2-N3-C4 180°; C2-N3-C4-C5 50°; O9-C10-O11-C12 91°; C10-O11-C12-F13 66°", "relative_energy_kj_per_mol": 6.19}
{"conformer": "4", "shape": "C1-C2-N3-C4 178°; C2-N3-C4-C5 -69°; O9-C10-O11-C12 137°; C10-O11-C12-F13 -62°", "relative_energy_kj_per_mol": 7.72}
{"conformer": "5", "shape": "C1-C2-N3-C4 175°; C2-N3-C4-C5 -177°; O9-C10-O11-C12 92°; C10-O11-C12-F13 -175°", "relative_energy_kj_per_mol": 8.23}

**CO[C@@H]1CC[C@@H](CCO)C1**

{"conformer": "1", "shape": "C1-O2-C3-C4 -75°; C5-C6-C7-C8 178°; C6-C7-C8-O9 63°; C7-C8-O9-H24 -65°", "relative_energy_kj_per_mol": 0.00}
{"conformer": "2", "shape": "C1-O2-C3-C4 -79°; C5-C6-C7-C8 -62°; C6-C7-C8-O9 -65°; C7-C8-O9-H24 61°", "relative_energy_kj_per_mol": 1.01}
{"conformer": "3", "shape": "C1-O2-C3-C4 -73°; C5-C6-C7-C8 -63°; C6-C7-C8-O9 -61°; C7-C8-O9-H24 -179°", "relative_energy_kj_per_mol": 1.28}
{"conformer": "4", "shape": "C1-O2-C3-C4 -77°; C5-C6-C7-C8 -64°; C6-C7-C8-O9 180°; C7-C8-O9-H24 60°", "relative_energy_kj_per_mol": 1.28}
{"conformer": "5", "shape": "C1-O2-C3-C4 -78°; C5-C6-C7-C8 -64°; C6-C7-C8-O9 -179°; C7-C8-O9-H24 -179°", "relative_energy_kj_per_mol": 1.49}

**CO[C@@H]1CC[C@H](CCO)C1**

{"conformer": "1", "shape": "C1-O2-C3-C4 -166°; C5-C6-C7-C8 -75°; C6-C7-C8-O9 63°; C7-C8-O9-H24 -77°; hydrogen bond O9-H···O2 1.89 Å", "relative_energy_kj_per_mol": 0.00}
{"conformer": "2", "shape": "C1-O2-C3-C4 -79°; C5-C6-C7-C8 -77°; C6-C7-C8-O9 60°; C7-C8-O9-H24 -79°; hydrogen bond O9-H···O2 1.89 Å", "relative_energy_kj_per_mol": 0.20}
{"conformer": "3", "shape": "C1-O2-C3-C4 -171°; C5-C6-C7-C8 -180°; C6-C7-C8-O9 -60°; C7-C8-O9-H24 -178°", "relative_energy_kj_per_mol": 7.26}
{"conformer": "4", "shape": "C1-O2-C3-C4 -175°; C5-C6-C7-C8 63°; C6-C7-C8-O9 60°; C7-C8-O9-H24 -179°", "relative_energy_kj_per_mol": 8.49}
{"conformer": "5", "shape": "C1-O2-C3-C4 -77°; C5-C6-C7-C8 62°; C6-C7-C8-O9 177°; C7-C8-O9-H24 60°", "relative_energy_kj_per_mol": 8.92}

**COC(=O)[C@@H]1CC[C@@H](C=O)[C@@H]2[C@@H]1CO[C@@]2(F)Oc1ncccc1F**

{"conformer": "1", "shape": "C1-O2-C3-O4 2°; O2-C3-C5-C6 -144°; C7-C8-C9-O10 30°; O14-C15-O17-C18 56°; C15-O17-C18-N19 9°; C3 on C5 axial; C9 on C8 axial; C15 on C11 equatorial; C13 on C12 equatorial", "relative_energy_kj_per_mol": 0.00}
{"conformer": "2", "shape": "C1-O2-C3-O4 0°; O2-C3-C5-C6 48°; C7-C8-C9-O10 9°; O14-C15-O17-C18 -163°; C15-O17-C18-N19 -17°; C3 on C5 axial; C9 on C8 axial; C15 on C11 equatorial; C13 on C12 equatorial", "relative_energy_kj_per_mol": 10.93}
{"conformer": "3", "shape": "C1-O2-C3-O4 1°; O2-C3-C5-C6 -143°; C7-C8-C9-O10 26°; O14-C15-O17-C18 -179°; C15-O17-C18-N19 -86°; C3 on C5 axial; C9 on C8 axial; C15 on C11 equatorial; C13 on C12 equatorial", "relative_energy_kj_per_mol": 12.83}
{"conformer": "4", "shape": "C1-O2-C3-O4 0°; O2-C3-C5-C6 33°; C7-C8-C9-O10 27°; O14-C15-O17-C18 -56°; C15-O17-C18-N19 -6°; C3 on C5 axial; C9 on C8 axial; C15 on C11 equatorial; C13 on C12 equatorial", "relative_energy_kj_per_mol": 14.20}